Bond dissociation enthalpies of Clc1ccc(C=CC=Nc2ccc(Cl)cc2)cc1, computed (gas phase, 298.15 K, ±0.7 kcal/mol)

bond,radicals formed,bond dissociation enthalpy (kcal/mol)
C-H,Clc1ccc(C=C[C]=Nc2ccc(Cl)cc2)cc1 + [H] (hydrogen atom),93.3
C-N,[N]=CC=Cc1ccc(Cl)cc1 + Clc1cc[c]cc1,93.8
C-Cl,[Cl] (chlorine atom) + Clc1ccc(N=CC=Cc2cc[c]cc2)cc1,97.1
C-Cl,Clc1ccc(C=CC=Nc2cc[c]cc2)cc1 + [Cl] (chlorine atom),97.3
C-H,Clc1ccc([C]=CC=Nc2ccc(Cl)cc2)cc1 + [H] (hydrogen atom),105.5
C-C,[CH]=Cc1ccc(Cl)cc1 + [CH]=Nc1ccc(Cl)cc1,107.0
C-H,Clc1ccc(C=[C]C=Nc2ccc(Cl)cc2)cc1 + [H] (hydrogen atom),112.0
C-H,Clc1c[c]c(C=CC=Nc2ccc(Cl)cc2)cc1 + [H] (hydrogen atom),112.6
C-H,Clc1c[c]c(N=CC=Cc2ccc(Cl)cc2)cc1 + [H] (hydrogen atom),112.7
C-H,Clc1[c]cc(N=CC=Cc2ccc(Cl)cc2)cc1 + [H] (hydrogen atom),114.1
C-H,Clc1[c]cc(C=CC=Nc2ccc(Cl)cc2)cc1 + [H] (hydrogen atom),114.5
C-C,Clc1cc[c]cc1 + [CH]=CC=Nc1ccc(Cl)cc1,119.2